Effects of one substituent (computed, isolated molecules, 298.15 K, machine-learned potential, ±0.5 kcal/mol):

**Bond dissociation enthalpy**

substituent: molecule | product | bond dissociation enthalpy (kcal/mol)
- fluoro: NC(=O)C(N)C(=O)OCF | NC(=O)C(N)[C]=O + [O]CF | 95.6
- bromo: NC(=O)C(N)C(=O)OCBr | NC(=O)C(N)[C]=O + [O]CBr | 97.5
- chloro: NC(=O)C(N)C(=O)OCCl | NC(=O)C(N)[C]=O + [O]CCl | 97.5
- acetoxy: CC(=O)OCOC(=O)C(N)C(N)=O | CC(=O)OC[O] + NC(=O)C(N)[C]=O | 97.8
- methoxy: COCOC(=O)C(N)C(N)=O | COC[O] + NC(=O)C(N)[C]=O | 98.6
- methylthio: CSCOC(=O)C(N)C(N)=O | CSC[O] + NC(=O)C(N)[C]=O | 99.5
- hydroxy: NC(=O)C(N)C(=O)OCO | NC(=O)C(N)[C]=O + [O]CO | 100.2
- nitro: NC(=O)C(N)C(=O)OC[N+](=O)[O-] | NC(=O)C(N)[C]=O + [O]C[N+](=O)[O-] | 100.3
- mercapto: NC(=O)C(N)C(=O)OCS | NC(=O)C(N)[C]=O + [O]CS | 100.5
- trifluoromethyl: NC(=O)C(N)C(=O)OCC(F)(F)F | NC(=O)C(N)[C]=O + [O]CC(F)(F)F | 100.8
- amino: NCOC(=O)C(N)C(N)=O | NC[O] + NC(=O)C(N)[C]=O | 100.8
- ethynyl: C#CCOC(=O)C(N)C(N)=O | C#CC[O] + NC(=O)C(N)[C]=O | 101.0
- cyclopropyl: NC(=O)C(N)C(=O)OCC1CC1 | NC(=O)C(N)[C]=O + [O]CC1CC1 | 101.3
- H: COC(=O)C(N)C(N)=O | C[O] + NC(=O)C(N)[C]=O | 101.4
- vinyl: C=CCOC(=O)C(N)C(N)=O | C=CC[O] + NC(=O)C(N)[C]=O | 101.4
- cyano: N#CCOC(=O)C(N)C(N)=O | N#CC[O] + NC(=O)C(N)[C]=O | 101.5
- methyl: CCOC(=O)C(N)C(N)=O | CC[O] + NC(=O)C(N)[C]=O | 101.6
- tert-butyl: CC(C)(C)COC(=O)C(N)C(N)=O | CC(C)(C)C[O] + NC(=O)C(N)[C]=O | 101.6
- ethyl: CCCOC(=O)C(N)C(N)=O | CCC[O] + NC(=O)C(N)[C]=O | 101.7
- benzyl: NC(=O)C(N)C(=O)OCCc1ccccc1 | NC(=O)C(N)[C]=O + [O]CCc1ccccc1 | 101.7
- phenyl: NC(=O)C(N)C(=O)OCc1ccccc1 | NC(=O)C(N)[C]=O + [O]Cc1ccccc1 | 101.7
- isopropyl: CC(C)COC(=O)C(N)C(N)=O | CC(C)C[O] + NC(=O)C(N)[C]=O | 101.7
- formyl: NC(=O)C(N)C(=O)OCC=O | NC(=O)C(N)[C]=O + [O]CC=O | 102.2
- acetyl: CC(=O)COC(=O)C(N)C(N)=O | CC(=O)C[O] + NC(=O)C(N)[C]=O | 102.2
- methylsulfonyl: CS(=O)(=O)COC(=O)C(N)C(N)=O | CS(=O)(=O)C[O] + NC(=O)C(N)[C]=O | 102.2
- dimethylamino: CN(C)COC(=O)C(N)C(N)=O | CN(C)C[O] + NC(=O)C(N)[C]=O | 102.7
- acetamido: CC(=O)NCOC(=O)C(N)C(N)=O | CC(=O)NC[O] + NC(=O)C(N)[C]=O | 102.7
- methoxycarbonyl: COC(=O)COC(=O)C(N)C(N)=O | COC(=O)C[O] + NC(=O)C(N)[C]=O | 103.3
- aminomethyl: NCCOC(=O)C(N)C(N)=O | NCC[O] + NC(=O)C(N)[C]=O | 103.5
- carbamoyl: NC(=O)COC(=O)C(N)C(N)=O | NC(=O)C[O] + NC(=O)C(N)[C]=O | 104.2
- carboxy: NC(=O)C(N)C(=O)OCC(=O)O | NC(=O)C(N)[C]=O + [O]CC(=O)O | 104.9
- hydroxymethyl: NC(=O)C(N)C(=O)OCCO | NC(=O)C(N)[C]=O + [O]CCO | 105.2

- vinyl: C=CCOCF | C=C[CH]OCF + [H] | 82.2
- phenyl: FCOCc1ccccc1 | FCO[CH]c1ccccc1 + [H] | 85.5
- ethynyl: C#CCOCF | C#C[CH]OCF + [H] | 86.9
- formyl: O=CCOCF | O=C[CH]OCF + [H] | 87.0
- acetyl: CC(=O)COCF | CC(=O)[CH]OCF + [H] | 87.0
- cyano: N#CCOCF | N#C[CH]OCF + [H] | 90.0
- carboxy: O=C(O)COCF | O=C(O)[CH]OCF + [H] | 90.9
- methoxycarbonyl: COC(=O)COCF | COC(=O)[CH]OCF + [H] | 91.3
- carbamoyl: NC(=O)COCF | NC(=O)[CH]OCF + [H] | 91.5
- methylthio: CSCOCF | CS[CH]OCF + [H] | 94.9
- dimethylamino: CN(C)COCF | CN(C)[CH]OCF + [H] | 95.0
- mercapto: FCOCS | FCO[CH]S + [H] | 95.6
- cyclopropyl: FCOCC1CC1 | FCO[CH]C1CC1 + [H] | 95.7
- acetamido: CC(=O)NCOCF | CC(=O)N[CH]OCF + [H] | 96.1
- methyl: CCOCF | C[CH]OCF + [H] | 96.6
- nitro: O=[N+]([O-])COCF | O=[N+]([O-])[CH]OCF + [H] | 96.6
- amino: NCOCF | N[CH]OCF + [H] | 96.9
- hydroxy: OCOCF | O[CH]OCF + [H] | 97.0
- benzyl: FCOCCc1ccccc1 | FCO[CH]Cc1ccccc1 + [H] | 97.1
- isopropyl: CC(C)COCF | CC(C)[CH]OCF + [H] | 97.2
- aminomethyl: NCCOCF | NC[CH]OCF + [H] | 97.3
- ethyl: CCCOCF | CC[CH]OCF + [H] | 97.4
- tert-butyl: CC(C)(C)COCF | CC(C)(C)[CH]OCF + [H] | 98.0
- H: COCF | [CH2]OCF + [H] | 98.2
- hydroxymethyl: OCCOCF | OC[CH]OCF + [H] | 98.3
- chloro: FCOCCl | FCO[CH]Cl + [H] | 98.3
- trifluoromethyl: FCOCC(F)(F)F | FCO[CH]C(F)(F)F + [H] | 98.6
- methylsulfonyl: CS(=O)(=O)COCF | CS(=O)(=O)[CH]OCF + [H] | 98.8
- methoxy: COCOCF | CO[CH]OCF + [H] | 98.8
- bromo: FCOCBr | FCO[CH]Br + [H] | 98.9
- acetoxy: CC(=O)OCOCF | CC(=O)O[CH]OCF + [H] | 100.7
- fluoro: FCOCF | F[CH]OCF + [H] | 101.0

**Proton affinity**

substituent: molecule | product | proton affinity (kcal/mol)
- cyano: N#CNC(=S)N[N+](=O)[O-] | N#CNC(=[SH+])N[N+](=O)[O-] | 186.4
- fluoromethyl: O=[N+]([O-])NC(=S)NCF | O=[N+]([O-])NC(=[SH+])NCF | 197.4
- H: NC(=S)N[N+](=O)[O-] | NC(=[SH+])N[N+](=O)[O-] | 197.8
- cyclopropyl: O=[N+]([O-])NC(=S)NC1CC1 | O=[N+]([O-])NC(=[SH+])NC1CC1 | 205.8
- 4-aminophenyl: Nc1ccc(NC(=S)N[N+](=O)[O-])cc1 | Nc1ccc(NC(=[SH+])N[N+](=O)[O-])cc1 | 212.5
- dimethylamino: CN(C)NC(=S)N[N+](=O)[O-] | CN(C)NC(=[SH+])N[N+](=O)[O-] | 212.8